## Isomers (calculated, isolated molecules, 298.15 K, ±1 kJ/mol)

### C13H20O

isomer: enthalpy above the lowest of these (kJ/mol)
- C=C[C@@H](OC/C=C/C#CC)C(C)(C)C: 3.3
- C=C[C@@H](OC/C=C\C#CC)C(C)(C)C: 0.0

### C10H15NO2

- C#CC/C=N\OC(=O)CC(C)(C)C: 0.8
- C#CC/C=N/OC(=O)CC(C)(C)C: 0.0

### C13H22O

- C1CC[C@@H]2CC[C@H]3CCC[C@]23COC1: 70.3
- C1CC[C@@H]2CC[C@@H]3CCC[C@@]23COC1: 53.8
- C1CC[C@@H]2CC[C@H]3CCC[C@@]23COC1: 11.8
- C1CC[C@@H]2CC[C@@H]3CCC[C@]23COC1: 0.0

### C13H21NO4S2

- CS[C@@H]1CSCC[C@@H](OC(=O)[C@H]2CCNCO2)[C@@H]1C=O: 22.2
- CS[C@@H]1CSCC[C@H](OC(=O)[C@@H]2CCNCO2)[C@@H]1C=O: 15.0
- CS[C@@H]1CSCC[C@@H](OC(=O)[C@H]2CCNCO2)[C@H]1C=O: 11.5
- CS[C@@H]1CSCC[C@@H](OC(=O)[C@@H]2CCNCO2)[C@H]1C=O: 0.0

### C11H12N2O2S2

- O[C@@H](OCc1ccccc1)[C@@H](S)c1ncns1: 3.0
- O[C@@H](OCc1ccccc1)[C@H](S)c1ncns1: 0.0

### C6H12N2OS

- C1N[C@@H]2NCSC[C@@H]2CO1: 10.2
- C1N[C@@H]2NCSC[C@H]2CO1: 0.0